# Reaction enthalpies from bond strengths, computed (gas phase, 298.15 K, bond dissociation enthalpies in kJ/mol, ±2 kJ/mol)

C#CC1CCNCC1 + bromine (BrBr) → BrC1CCNCC1 + bromoacetylene (C#CBr): ΔH 11 kJ/mol
  broken: C-C in C#CC1CCNCC1 519, Br-Br in bromine (BrBr) 192
  formed: C-Br in BrC1CCNCC1 301, C-Br in bromoacetylene (C#CBr) 399